## Isomers, computed (gas phase, 298.15 K)

### C3H5NO4 (±0.8 kJ/mol)

| isomer | enthalpy above the lowest of these (kJ/mol) |
| --- | --- |
| O=[N+]([O-])/C=C\COO | 3.2 |
| O=[N+]([O-])/C=C/COO | 0.0 |

### C19H30O5 (±1.4 kJ/mol)

| isomer | enthalpy above the lowest of these (kJ/mol) |
| --- | --- |
| COCCO[C@]1(O)C[C@H]1C#C[C@]1(OC(C)(C)C)CCC[C@H]1C(C)=O | 9.8 |
| COCCO[C@]1(O)C[C@H]1C#C[C@@]1(OC(C)(C)C)CCC[C@@H]1C(C)=O | 7.5 |
| COCCO[C@]1(O)C[C@H]1C#C[C@]1(OC(C)(C)C)CCC[C@@H]1C(C)=O | 6.4 |
| COCCO[C@]1(O)C[C@H]1C#C[C@@]1(OC(C)(C)C)CCC[C@H]1C(C)=O | 0.0 |

### C6H11NO2 (±0.8 kJ/mol)

| isomer | enthalpy above the lowest of these (kJ/mol) |
| --- | --- |
| C=C[C@H](N)O/C=C\CO | 2.1 |
| C=C[C@H](N)O/C=C/CO | 0.0 |

### C8H14BrNS (±0.9 kJ/mol)

| isomer | enthalpy above the lowest of these (kJ/mol) |
| --- | --- |
| Br[C@H]1NCC[C@H]2CCCS[C@H]21 | 28.8 |
| Br[C@H]1NCC[C@@H]2CCCS[C@@H]21 | 25.5 |
| Br[C@H]1NCC[C@H]2CCCS[C@@H]21 | 23.3 |
| Br[C@H]1NCC[C@@H]2CCCS[C@H]21 | 0.0 |

### C9H7BrN2O (±2 kJ/mol)

| isomer | enthalpy above the lowest of these (kJ/mol) |
| --- | --- |
| COc1c(Br)ccc2cncnc12 | 113.8 |
| CC(=O)c1ccc2nc(Br)[nH]c2c1 | 19.3 |
| CC(=O)c1nc2ccc(Br)cc2[nH]1 | 0.0 |

### C6H6F3N (±1.9 kJ/mol)

| isomer | enthalpy above the lowest of these (kJ/mol) |
| --- | --- |
| C#CC[C@H]1N[C@@H]1C(F)(F)F | 178.0 |
| N#CC[C@H]1C[C@@H]1C(F)(F)F | 0.0 |

### C11H18O (±0.9 kJ/mol)

| isomer | enthalpy above the lowest of these (kJ/mol) |
| --- | --- |
| C1C[C@H]2CCC[C@@]23OCC[C@@H]3C1 | 108.2 |
| C1C[C@H]2CCC[C@]23OCC[C@H]3C1 | 15.4 |
| C1C[C@H]2CCC[C@@]23OCC[C@H]3C1 | 5.0 |
| C1C[C@H]2CCC[C@]23OCC[C@@H]3C1 | 0.0 |

### C11H11Cl (±0.9 kJ/mol)

| isomer | enthalpy above the lowest of these (kJ/mol) |
| --- | --- |
| C=Cc1cccc(/C=C\CCl)c1 | 3.4 |
| C=Cc1cccc(/C=C/CCl)c1 | 0.0 |